**Calculated effects of one substituent (isolated molecules, 298.15 K, from a machine-learned potential, ±0.02 eV)**

Bond dissociation enthalpy:

substituent	molecule	product	bond dissociation enthalpy (eV)
chloro	CN(C)c1cccc2cc(Cl)[nH]c12	CN(C)c1c[c]cc2cc(Cl)[nH]c12 + [H]	4.836
aminomethyl	CN(C)c1cccc2cc(CN)[nH]c12	CN(C)c1c[c]cc2cc(CN)[nH]c12 + [H]	4.877
hydroxy	CN(C)c1cccc2cc(O)[nH]c12	CN(C)c1c[c]cc2cc(O)[nH]c12 + [H]	4.877
tert-butyl	CN(C)c1cccc2cc(C(C)(C)C)[nH]c12	CN(C)c1c[c]cc2cc(C(C)(C)C)[nH]c12 + [H]	4.879
methyl	Cc1cc2cccc(N(C)C)c2[nH]1	Cc1cc2c[c]cc(N(C)C)c2[nH]1 + [H]	4.880
H	CN(C)c1cccc2cc[nH]c12	CN(C)c1c[c]cc2cc[nH]c12 + [H]	4.881
fluoro	CN(C)c1cccc2cc(F)[nH]c12	CN(C)c1c[c]cc2cc(F)[nH]c12 + [H]	4.882
hydroxymethyl	CN(C)c1cccc2cc(CO)[nH]c12	CN(C)c1c[c]cc2cc(CO)[nH]c12 + [H]	4.883
acetyl	CC(=O)c1cc2cccc(N(C)C)c2[nH]1	CC(=O)c1cc2c[c]cc(N(C)C)c2[nH]1 + [H]	4.886
carboxy	CN(C)c1cccc2cc(C(=O)O)[nH]c12	CN(C)c1c[c]cc2cc(C(=O)O)[nH]c12 + [H]	4.888
formyl	CN(C)c1cccc2cc(C=O)[nH]c12	CN(C)c1c[c]cc2cc(C=O)[nH]c12 + [H]	4.890
cyano	CN(C)c1cccc2cc(C#N)[nH]c12	CN(C)c1c[c]cc2cc(C#N)[nH]c12 + [H]	4.895

substituent	molecule	product	bond dissociation enthalpy (eV)
methylthio	CCOC(=O)NCSC	CCOC(=O)N[CH]SC + [H]	4.000
cyclopropyl	CCOC(=O)NCC1CC1	CCOC(=O)N[CH]C1CC1 + [H]	4.023
methylsulfonyl	CCOC(=O)NCS(C)(=O)=O	CCOC(=O)N[CH]S(C)(=O)=O + [H]	4.057
hydroxymethyl	CCOC(=O)NCCO	CCOC(=O)N[CH]CO + [H]	4.064
ethyl	CCCNC(=O)OCC	CC[CH]NC(=O)OCC + [H]	4.075
amino	CCOC(=O)NCN	CCOC(=O)N[CH]N + [H]	4.091
isopropyl	CCOC(=O)NCC(C)C	CCOC(=O)N[CH]C(C)C + [H]	4.094
methoxy	CCOC(=O)NCOC	CCOC(=O)N[CH]OC + [H]	4.152
bromo	CCOC(=O)NCBr	CCOC(=O)N[CH]Br + [H]	4.194
chloro	CCOC(=O)NCCl	CCOC(=O)N[CH]Cl + [H]	4.197
fluoro	CCOC(=O)NCF	CCOC(=O)N[CH]F + [H]	4.327
acetoxy	CCOC(=O)NCOC(C)=O	CCOC(=O)N[CH]OC(C)=O + [H]	4.329

Deprotonation enthalpy:

substituent	molecule	product	deprotonation enthalpy (eV)
methylsulfonyl	COCC(N)(C#N)CS(C)(=O)=O	COCC([NH-])(C#N)CS(C)(=O)=O	15.812
fluoro	COCC(N)(C#N)CF	COCC([NH-])(C#N)CF	16.068
ethynyl	C#CCC(N)(C#N)COC	C#CCC([NH-])(C#N)COC	16.072
methylthio	COCC(N)(C#N)CSC	COCC([NH-])(C#N)CSC	16.158
4-methylphenyl	COCC(N)(C#N)Cc1ccc(C)cc1	COCC([NH-])(C#N)Cc1ccc(C)cc1	16.182
4-aminophenyl	COCC(N)(C#N)Cc1ccc(N)cc1	COCC([NH-])(C#N)Cc1ccc(N)cc1	16.251
H	COCC(C)(N)C#N	COCC(C)([NH-])C#N	16.325